Vibrations of Cc1ccc(CC(=O)CB(O)O)cc1, C10H13BO3, calculated (gas phase, harmonic)

Harmonic vibrations (cm^-1): 12, 20, 25, 41, 77, 92, 163, 197, 270, 302, 335, 369, 379, 413, 424, 449, 485, 501, 585, 612, 623, 652, 722, 758, 776, 801, 818, 844, 855, 876, 895, 953, 964, 987, 1011, 1035, 1041, 1066, 1099, 1118, 1131, 1134, 1203, 1206, 1222, 1245, 1300, 1308, 1330, 1351, 1380, 1418, 1441, 1446, 1462, 1476, 1497, 1502, 1554, 1623, 1664, 1736, 3027, 3040, 3055, 3107, 3118, 3121, 3129, 3167, 3168, 3183, 3185, 3692, 3852
Zero-point energy: 137.4 kcal/mol
Entropy at 298.15 K (vibrations below 60 cm^-1 counted as 60): 497.4 J/(mol K)
Rotational constants (GHz): 1.047, 0.408, 0.357